# Computed bond lengths and angles (gas phase, atoms numbered as in the SMILES, hydrogens last)

## COc1cc(P(C)C)c(F)cc1OC(=O)n1ccc(F)n1

{"bond": "C1-O2", "length_angstrom": 1.417}
{"bond": "O2-C3", "length_angstrom": 1.353}
{"bond": "C3:C4", "length_angstrom": 1.389}
{"bond": "C4:C5", "length_angstrom": 1.404}
{"bond": "C5-P6", "length_angstrom": 1.834}
{"bond": "P6-C7", "length_angstrom": 1.837}
{"bond": "P6-C8", "length_angstrom": 1.837}
{"bond": "C5:C9", "length_angstrom": 1.387}
{"bond": "C9-F10", "length_angstrom": 1.348}
{"bond": "C9:C11", "length_angstrom": 1.385}
{"bond": "C11:C12", "length_angstrom": 1.378}
{"bond": "C12-O13", "length_angstrom": 1.389}
{"bond": "O13-C14", "length_angstrom": 1.337}
{"bond": "C14=O15", "length_angstrom": 1.196}
{"bond": "C14-N16", "length_angstrom": 1.397}
{"bond": "N16:C17", "length_angstrom": 1.368}
{"bond": "C17:C18", "length_angstrom": 1.365}
{"bond": "C18:C19", "length_angstrom": 1.415}
{"bond": "C19-F20", "length_angstrom": 1.318}
{"bond": "C19:N21", "length_angstrom": 1.304}
{"bond": "C12:C3", "length_angstrom": 1.396}
{"bond": "N21:N16", "length_angstrom": 1.363}

{"angle": "C1-O2-C3", "value_degrees": 116.7}
{"angle": "O2-C3-C4", "value_degrees": 125.7}
{"angle": "O2-C3-C12", "value_degrees": 116.1}
{"angle": "C4-C3-C12", "value_degrees": 118.2}
{"angle": "C3-C4-C5", "value_degrees": 121.9}
{"angle": "C4-C5-P6", "value_degrees": 116.7}
{"angle": "C4-C5-C9", "value_degrees": 117.0}
{"angle": "P6-C5-C9", "value_degrees": 126.3}
{"angle": "C5-P6-C7", "value_degrees": 101.2}
{"angle": "C5-P6-C8", "value_degrees": 101.8}
{"angle": "C7-P6-C8", "value_degrees": 100.1}
{"angle": "C5-C9-F10", "value_degrees": 120.1}
{"angle": "C5-C9-C11", "value_degrees": 122.9}
{"angle": "F10-C9-C11", "value_degrees": 117.0}

## COc1ccc(C(F)(F)F)nc1

{"bond": "C1-O2", "length_angstrom": 1.418}
{"bond": "O2-C3", "length_angstrom": 1.350}
{"bond": "C3:C4", "length_angstrom": 1.386}
{"bond": "C4:C5", "length_angstrom": 1.395}
{"bond": "C5:C6", "length_angstrom": 1.381}
{"bond": "C6-C7", "length_angstrom": 1.506}
{"bond": "C7-F8", "length_angstrom": 1.334}
{"bond": "C7-F9", "length_angstrom": 1.334}
{"bond": "C7-F10", "length_angstrom": 1.340}
{"bond": "C6:N11", "length_angstrom": 1.338}
{"bond": "N11:C12", "length_angstrom": 1.321}
{"bond": "C12:C3", "length_angstrom": 1.404}

{"angle": "C1-O2-C3", "value_degrees": 116.8}
{"angle": "O2-C3-C4", "value_degrees": 125.6}
{"angle": "O2-C3-C12", "value_degrees": 115.8}
{"angle": "C4-C3-C12", "value_degrees": 118.6}
{"angle": "C3-C4-C5", "value_degrees": 118.1}
{"angle": "C4-C5-C6", "value_degrees": 118.7}
{"angle": "C5-C6-C7", "value_degrees": 121.7}
{"angle": "C5-C6-N11", "value_degrees": 123.7}
{"angle": "C7-C6-N11", "value_degrees": 114.6}
{"angle": "C6-C7-F8", "value_degrees": 111.7}
{"angle": "C6-C7-F9", "value_degrees": 111.7}
{"angle": "C6-C7-F10", "value_degrees": 111.3}
{"angle": "F8-C7-F9", "value_degrees": 107.3}
{"angle": "F8-C7-F10", "value_degrees": 107.3}

## C#CCC(=O)C(=O)Cc1ccc(OC)cc1

{"bond": "C1#C2", "length_angstrom": 1.205}
{"bond": "C2-C3", "length_angstrom": 1.461}
{"bond": "C3-C4", "length_angstrom": 1.517}
{"bond": "C4=O5", "length_angstrom": 1.207}
{"bond": "C4-C6", "length_angstrom": 1.537}
{"bond": "C6=O7", "length_angstrom": 1.209}
{"bond": "C6-C8", "length_angstrom": 1.506}
{"bond": "C8-C9", "length_angstrom": 1.511}
{"bond": "C9:C10", "length_angstrom": 1.398}
{"bond": "C10:C11", "length_angstrom": 1.382}
{"bond": "C11:C12", "length_angstrom": 1.397}
{"bond": "C12-O13", "length_angstrom": 1.359}
{"bond": "O13-C14", "length_angstrom": 1.415}
{"bond": "C12:C15", "length_angstrom": 1.391}
{"bond": "C15:C16", "length_angstrom": 1.395}
{"bond": "C16:C9", "length_angstrom": 1.388}

{"angle": "C1-C2-C3", "value_degrees": 175.0}
{"angle": "C2-C3-C4", "value_degrees": 108.1}
{"angle": "C3-C4-O5", "value_degrees": 123.9}
{"angle": "C3-C4-C6", "value_degrees": 116.0}
{"angle": "O5-C4-C6", "value_degrees": 120.1}
{"angle": "C4-C6-O7", "value_degrees": 118.7}
{"angle": "C4-C6-C8", "value_degrees": 116.2}
{"angle": "O7-C6-C8", "value_degrees": 125.0}
{"angle": "C6-C8-C9", "value_degrees": 107.3}
{"angle": "C8-C9-C10", "value_degrees": 120.1}
{"angle": "C8-C9-C16", "value_degrees": 121.3}
{"angle": "C10-C9-C16", "value_degrees": 118.5}
{"angle": "C9-C10-C11", "value_degrees": 120.9}
{"angle": "C10-C11-C12", "value_degrees": 120.0}

## C#C/C=C\CO[C@@H](C=C)S(C)(=O)=O

{"bond": "C1#C2", "length_angstrom": 1.207}
{"bond": "C2-C3", "length_angstrom": 1.426}
{"bond": "C3=C4", "length_angstrom": 1.342}
{"bond": "C4-C5", "length_angstrom": 1.494}
{"bond": "C5-O6", "length_angstrom": 1.438}
{"bond": "O6-C7", "length_angstrom": 1.396}
{"bond": "C7-C8", "length_angstrom": 1.495}
{"bond": "C8=C9", "length_angstrom": 1.331}
{"bond": "C7-S10", "length_angstrom": 1.818}
{"bond": "S10-C11", "length_angstrom": 1.764}
{"bond": "S10=O12", "length_angstrom": 1.435}
{"bond": "S10=O13", "length_angstrom": 1.436}

{"angle": "C1-C2-C3", "value_degrees": 178.2}
{"angle": "C2-C3-C4", "value_degrees": 123.5}
{"angle": "C3-C4-C5", "value_degrees": 124.0}
{"angle": "C4-C5-O6", "value_degrees": 110.5}
{"angle": "C5-O6-C7", "value_degrees": 113.8}
{"angle": "O6-C7-C8", "value_degrees": 111.9}
{"angle": "O6-C7-S10", "value_degrees": 109.1}
{"angle": "C8-C7-S10", "value_degrees": 110.1}
{"angle": "C7-C8-C9", "value_degrees": 123.3}
{"angle": "C7-S10-C11", "value_degrees": 103.3}
{"angle": "C7-S10-O12", "value_degrees": 107.3}
{"angle": "C7-S10-O13", "value_degrees": 107.9}
{"angle": "C11-S10-O12", "value_degrees": 109.1}
{"angle": "C11-S10-O13", "value_degrees": 108.0}